## Calculated enthalpies of homolysis (gas phase, 298.15 K, machine-learned potential, ±0.02 eV)

### CC1CCCC1C(F)(F)F

bond: radicals formed; enthalpy of homolysis (eV)
C-C: methyl radical ([CH3]) + FC(F)(F)C1[CH]CCC1; 3.753
C-H: C[C]1CCCC1C(F)(F)F + hydrogen atom ([H]); 4.114
C-H: CC1C[CH]CC1C(F)(F)F + hydrogen atom ([H]); 4.182
C-H: CC1CC[CH]C1C(F)(F)F + hydrogen atom ([H]); 4.191
C-H: CC1[CH]CCC1C(F)(F)F + hydrogen atom ([H]); 4.191
C-H: CC1CCC[C]1C(F)(F)F + hydrogen atom ([H]); 4.226
C-C: CC1[CH]CCC1 + F[C](F)F; 4.264
C-H: [CH2]C1CCCC1C(F)(F)F + hydrogen atom ([H]); 4.378
C-F: CC1CCCC1[C](F)F + fluorine atom ([F]); 5.521

### CC1CCCC1C(N)=O

C-C: CC1[CH]CCC1 + N[C]=O; 3.677
C-C: methyl radical ([CH3]) + NC(=O)C1[CH]CCC1; 3.778
C-H: CC1CCC[C]1C(N)=O + hydrogen atom ([H]); 3.921
C-H: C[C]1CCCC1C(N)=O + hydrogen atom ([H]); 4.136
C-H: CC1C[CH]CC1C(N)=O + hydrogen atom ([H]); 4.180
C-H: CC1CC[CH]C1C(N)=O + hydrogen atom ([H]); 4.189
C-H: CC1[CH]CCC1C(N)=O + hydrogen atom ([H]); 4.200
C-N: CC1CCCC1[C]=O + amino radical ([NH2]); 4.268
C-H: [CH2]C1CCCC1C(N)=O + hydrogen atom ([H]); 4.381
N-H: CC1CCCC1C([NH])=O + hydrogen atom ([H]); 4.851

### CC1CCCC1CO

C-C: CC1[CH]CCC1 + [CH2]O; 3.603
C-C: methyl radical ([CH3]) + OCC1[CH]CCC1; 3.736
C-O: [CH2]C1CCCC1C + hydroxyl radical ([OH]); 4.046
C-H: C[C]1CCCC1CO + hydrogen atom ([H]); 4.077
C-H: CC1CCCC1[CH]O + hydrogen atom ([H]); 4.096
C-H: CC1C[CH]CC1CO + hydrogen atom ([H]); 4.168
C-H: CC1CCC[C]1CO + hydrogen atom ([H]); 4.178
C-H: CC1CC[CH]C1CO + hydrogen atom ([H]); 4.180
C-H: CC1[CH]CCC1CO + hydrogen atom ([H]); 4.190
C-H: [CH2]C1CCCC1CO + hydrogen atom ([H]); 4.381
O-H: CC1CCCC1C[O] + hydrogen atom ([H]); 4.519

### CC1CCCC1Cl

C-Cl: CC1[CH]CCC1 + chlorine atom ([Cl]); 3.627
C-C: methyl radical ([CH3]) + ClC1[CH]CCC1; 3.710
C-H: C[C]1CCCC1Cl + hydrogen atom ([H]); 4.015
C-H: CC1CCC[C]1Cl + hydrogen atom ([H]); 4.113
C-H: CC1CC[CH]C1Cl + hydrogen atom ([H]); 4.156
C-H: CC1C[CH]CC1Cl + hydrogen atom ([H]); 4.189
C-H: CC1[CH]CCC1Cl + hydrogen atom ([H]); 4.205
C-H: [CH2]C1CCCC1Cl + hydrogen atom ([H]); 4.413

### CC1CCCC1N

C-N: CC1[CH]CCC1 + amino radical ([NH2]); 3.639
C-C: methyl radical ([CH3]) + NC1[CH]CCC1; 3.777
C-H: CC1CCC[C]1N + hydrogen atom ([H]); 3.905
C-H: C[C]1CCCC1N + hydrogen atom ([H]); 4.115
C-H: CC1C[CH]CC1N + hydrogen atom ([H]); 4.172
C-H: CC1[CH]CCC1N + hydrogen atom ([H]); 4.187
C-H: CC1CC[CH]C1N + hydrogen atom ([H]); 4.236
N-H: CC1CCCC1[NH] + hydrogen atom ([H]); 4.335
C-H: [CH2]C1CCCC1N + hydrogen atom ([H]); 4.376

### CC1CCCC1N(C)C

C-N: CC1[CH]CCC1 + C[N]C; 3.311
C-N: C[N]C1CCCC1C + methyl radical ([CH3]); 3.342
C-C: methyl radical ([CH3]) + CN(C)C1[CH]CCC1; 3.774
C-H: CC1CCC[C]1N(C)C + hydrogen atom ([H]); 3.909
C-H: [CH2]N(C)C1CCCC1C + hydrogen atom ([H]); 4.029
C-H: C[C]1CCCC1N(C)C + hydrogen atom ([H]); 4.134
C-H: CC1C[CH]CC1N(C)C + hydrogen atom ([H]); 4.182
C-H: CC1CC[CH]C1N(C)C + hydrogen atom ([H]); 4.211
C-H: CC1[CH]CCC1N(C)C + hydrogen atom ([H]); 4.221
C-H: [CH2]C1CCCC1N(C)C + hydrogen atom ([H]); 4.398